Geometry and vibrations (calculated, isolated molecules, Å, at the energy minimum):

**O=C1NC(=O)[C@@H](c2ccncc2)[C@H]1CCO, C11H12N2O3**

28
C11H12N2O3
C 2.3447 -0.7442 -0.1545
C 0.5402 -2.2070 -0.2143
H 0.1145 -1.1194 -1.9413
H -3.8705 -0.7946 1.6927
N -3.9564 0.3980 0.0233
C 0.7863 1.0406 0.6596
H 2.4743 -2.7670 0.4157
H 0.0077 1.7190 0.3113
O -0.0701 -3.2251 -0.0240
H 3.3397 1.7567 -0.1592
C -3.3238 -0.4664 0.8181
H 2.6115 1.2063 1.8068
O 2.7324 2.4359 0.1529
H -1.5375 0.7456 -2.2896
N 1.8835 -2.0217 0.0831
O 3.4982 -0.3942 -0.0529
H -3.8186 1.5000 -1.7070
C -2.0408 -0.9493 0.5816
C 1.9740 1.8412 1.1884
C -1.3584 -0.5158 -0.5491
C -3.2963 0.8030 -1.0647
C 0.0548 -0.9176 -0.8673
H 0.3575 0.4576 1.4795
H 1.4178 0.7373 -1.3661
C -2.0155 0.3782 -1.3907
C 1.1499 0.1178 -0.5126
H -1.6025 -1.6636 1.2626
H 1.6035 2.6485 1.8176

Vibrational wavenumbers, cm⁻¹: 37, 37, 66, 90, 137, 144, 165, 206, 228, 274, 299, 308, 382, 420, 481, 514, 541, 549, 603, 631, 657, 675, 678, 723, 750, 761, 783, 830, 844, 884, 903, 928, 957, 981, 1005, 1011, 1029, 1066, 1095, 1103, 1112, 1119, 1188, 1210, 1216, 1222, 1246, 1271, 1277, 1305, 1332, 1351, 1365, 1373, 1381, 1385, 1418, 1428, 1447, 1486, 1516, 1534, 1609, 1648, 1789, 1838, 3033, 3034, 3042, 3090, 3105, 3110, 3171, 3176, 3188, 3211, 3620, 3779
Zero-point energy: 589 kJ/mol
Entropy at 298.15 K (vibrations below 60 cm^-1 counted as 60): 489.9 J/(mol K)
Rotational constants (GHz): 0.842, 0.392, 0.302

**O=C[C@@H]1C(=O)NC(=O)[C@H]1Br, C5H4BrNO3**

14
C5H4BrNO3
H 1.1670 -1.2877 0.5166
H 0.1844 1.4833 -2.2012
C 1.0795 0.5564 -0.5419
C -0.8951 -0.7354 0.0031
H 1.5566 0.5711 2.1717
O -0.4185 0.4052 2.5413
C 0.5101 -0.4176 0.4849
O 2.1866 1.0256 -0.5491
Br -1.0967 -2.5787 -0.5485
N 0.0711 0.8305 -1.4417
O -2.1291 0.2920 -1.8453
C -1.1231 0.1625 -1.2076
H -1.6484 -0.5497 0.7627
C 0.5557 0.2424 1.8551

Vibrational wavenumbers, cm⁻¹: 21, 86, 134, 140, 177, 203, 286, 407, 500, 575, 614, 641, 654, 668, 727, 813, 857, 911, 972, 1030, 1110, 1189, 1205, 1212, 1274, 1314, 1356, 1378, 1407, 1780, 1811, 1855, 2993, 3085, 3141, 3618
Zero-point energy: 240 kJ/mol
Entropy at 298.15 K (vibrations below 60 cm^-1 counted as 60): 407.5 J/(mol K)
Rotational constants (GHz): 1.269, 0.715, 0.597

**O=C[C@@H]1C(=O)NC(=O)[C@@H]1C(=O)O, C6H5NO5**

17
C6H5NO5
C 1.2067 -0.6876 -1.2381
O 0.4182 2.4546 0.0216
O -2.2158 -0.5279 1.3913
N 1.4302 0.6701 -1.0280
C -0.0658 -1.0410 -0.4680
O 0.8180 -0.9025 1.7398
H -1.3893 0.5335 -1.0944
C -0.7281 0.3157 -0.2502
C -1.6005 0.4213 0.9938
C 0.4133 1.3068 -0.3608
C 0.4322 -1.6214 0.8555
O -1.6922 1.6273 1.5436
H 0.4682 -2.7160 0.9321
O 1.9240 -1.4245 -1.8549
H -1.0466 2.2284 1.1260
H -0.6595 -1.7661 -1.0142
H 2.2869 1.1290 -1.2950

Vibrational wavenumbers, cm⁻¹: 69, 80, 110, 144, 158, 202, 220, 308, 408, 415, 457, 554, 607, 630, 646, 676, 703, 743, 776, 821, 839, 909, 940, 1008, 1016, 1096, 1189, 1218, 1238, 1266, 1313, 1329, 1365, 1386, 1404, 1445, 1771, 1790, 1840, 1851, 3013, 3050, 3151, 3547, 3618
Zero-point energy: 307 kJ/mol
Entropy at 298.15 K (vibrations below 60 cm^-1 counted as 60): 419.8 J/(mol K)
Rotational constants (GHz): 1.507, 0.909, 0.689